**Geometry (calculated, gas phase, Å, at the energy minimum)**

C/N=C(\C)CC#N, C5H8N2:

Rotational constants (GHz): 6.203, 1.466, 1.335

15
C/N=C(\C)CC#N C5H8N2
C 0.531 -2.170 -0.018
N 0.322 -0.988 -0.842
C -0.117 0.059 -0.272
C -0.443 0.204 1.190
C -0.338 1.269 -1.155
C 0.342 2.453 -0.626
N 0.878 3.372 -0.175
H -0.425 -2.626 0.243
H 1.107 -2.894 -0.585
H 1.064 -1.944 0.907
H -0.986 -0.666 1.553
H 0.476 0.291 1.772
H -1.035 1.097 1.377
H -1.404 1.496 -1.214
H 0.027 1.046 -2.154

C/N=C(/C)CC(C)(C)C, C8H17N:

Rotational constants (GHz): 2.144, 1.194, 0.946

26
C/N=C(/C)CC(C)(C)C C8H17N
C 1.614 -1.424 1.819
N 2.146 -0.411 0.932
C 1.409 0.500 0.429
C 2.102 1.549 -0.398
C -0.082 0.690 0.627
C -1.006 -0.008 -0.398
C -0.723 0.467 -1.822
C -2.445 0.356 -0.034
C -0.845 -1.525 -0.344
H 1.673 -2.393 1.323
H 0.585 -1.272 2.149
H 2.259 -1.475 2.695
H 2.074 2.502 0.134
H 3.137 1.264 -0.560
H 1.607 1.706 -1.355
H -0.287 1.762 0.581
H -0.375 0.358 1.624
H -0.786 1.554 -1.897
H 0.264 0.153 -2.159
H -1.458 0.039 -2.506
H -2.604 1.433 -0.099
H -3.146 -0.131 -0.713
H -2.682 0.037 0.982
H -1.103 -1.917 0.640
H 0.178 -1.821 -0.575
H -1.505 -1.992 -1.076

C/N=C(\C)CC(C)=O, C6H11NO:

Rotational constants (GHz): 3.428, 1.297, 1.088

19
C/N=C(\C)CC(C)=O C6H11NO
C -1.935 1.730 -0.148
N -0.757 1.052 -0.671
C 0.136 0.678 0.157
C 0.098 0.847 1.652
C 1.348 -0.037 -0.395
C 1.150 -1.529 -0.182
C 0.428 -2.258 -1.280
O 1.520 -2.073 0.835
H -2.485 2.165 -0.978
H -2.594 1.023 0.360
H -1.682 2.525 0.556
H 0.558 1.798 1.926
H -0.919 0.841 2.037
H 0.666 0.052 2.131
H 2.245 0.267 0.143
H 1.434 0.192 -1.454
H 1.092 -2.339 -2.142
H -0.441 -1.682 -1.598
H 0.139 -3.251 -0.948

C/N=C(/C)CC(F)(F)F, C5H8F3N:

Rotational constants (GHz): 2.355, 1.222, 0.965

17
C/N=C(/C)CC(F)(F)F C5H8F3N
C 1.325 -1.233 -1.337
N 1.552 -0.306 -0.237
C 0.574 0.081 0.477
C 0.836 1.019 1.618
C -0.864 -0.374 0.297
C -1.711 0.597 -0.486
F -1.212 0.834 -1.705
F -2.950 0.118 -0.653
F -1.827 1.780 0.128
H 1.099 -2.231 -0.954
H 2.237 -1.303 -1.922
H 0.516 -0.921 -1.997
H 0.252 1.932 1.511
H 0.542 0.556 2.561
H 1.893 1.262 1.648
H -0.918 -1.329 -0.219
H -1.343 -0.484 1.269